## Calculated conformers (isolated molecules, atoms numbered as in the SMILES, hydrogens last, ±0.004 eV)

### CC(C)(C)/N=C\C=C/CC#N

conformer,shape,energy above the lowest (eV)
1,C1-C2-N5-C6 64°; N5-C6-C7-C8 179°; C7-C8-C9-C10 130°,0.000
2,C1-C2-N5-C6 177°; N5-C6-C7-C8 -175°; C7-C8-C9-C10 -131°,0.000
3,C1-C2-N5-C6 -64°; N5-C6-C7-C8 -178°; C7-C8-C9-C10 127°,0.001

### NCc1ccc2cc(CN)oc2c1

conformer,shape,energy above the lowest (eV)
1,H14-N1-C2-C3 -67°; N1-C2-C3-C4 149°; C7-C8-C9-N10 113°; C8-C9-N10-H23 59°,0.000
2,H14-N1-C2-C3 -176°; N1-C2-C3-C4 -150°; C7-C8-C9-N10 117°; C8-C9-N10-H23 60°,0.000
3,H14-N1-C2-C3 58°; N1-C2-C3-C4 88°; C7-C8-C9-N10 113°; C8-C9-N10-H23 60°,0.004
4,H14-N1-C2-C3 63°; N1-C2-C3-C4 51°; C7-C8-C9-N10 116°; C8-C9-N10-H23 60°,0.007
5,H14-N1-C2-C3 63°; N1-C2-C3-C4 49°; C7-C8-C9-N10 -115°; C8-C9-N10-H23 57°,0.008

### NNc1ccc2ncc(Cl)cc2c1

conformer,shape,energy above the lowest (eV)
1,H14-N1-N2-C3 -36°; N1-N2-C3-C4 162°,0.000
2,H14-N1-N2-C3 92°; N1-N2-C3-C4 -165°,0.043
3,H14-N1-N2-C3 33°; N1-N2-C3-C4 31°,0.060
4,H14-N1-N2-C3 93°; N1-N2-C3-C4 29°,0.074

### O=CCO/C=C/CF

conformer,shape,energy above the lowest (eV)
1,O1-C2-C3-O4 177°; C2-C3-O4-C5 179°; C3-O4-C5-C6 2°; C5-C6-C7-F8 112°,0.000
2,O1-C2-C3-O4 -166°; C2-C3-O4-C5 70°; C3-O4-C5-C6 1°; C5-C6-C7-F8 111°,0.004
3,O1-C2-C3-O4 180°; C2-C3-O4-C5 180°; C3-O4-C5-C6 0°; C5-C6-C7-F8 0°,0.058
4,O1-C2-C3-O4 1°; C2-C3-O4-C5 76°; C3-O4-C5-C6 2°; C5-C6-C7-F8 113°,0.077

### O=CCO/C=C\CF

conformer,shape,energy above the lowest (eV)
1,O1-C2-C3-O4 168°; C2-C3-O4-C5 -73°; C3-O4-C5-C6 162°; C5-C6-C7-F8 -124°,0.000
2,O1-C2-C3-O4 180°; C2-C3-O4-C5 -175°; C3-O4-C5-C6 -162°; C5-C6-C7-F8 123°,0.005
3,O1-C2-C3-O4 -157°; C2-C3-O4-C5 70°; C3-O4-C5-C6 16°; C5-C6-C7-F8 63°,0.088
4,O1-C2-C3-O4 -6°; C2-C3-O4-C5 83°; C3-O4-C5-C6 0°; C5-C6-C7-F8 75°,0.101

### O=C(N[C@@H]1CO[C@@H]2CCSC[C@@H]12)c1ccc2c(c1)CCCCCC2

conformer,shape,energy above the lowest (eV)
1,O1-C2-N3-C4 -4°; C2-N3-C4-C5 -71°; O1-C2-C13-C14 -158°,0.000
2,O1-C2-N3-C4 -3°; C2-N3-C4-C5 -72°; O1-C2-C13-C14 23°,0.005
3,O1-C2-N3-C4 -1°; C2-N3-C4-C5 -154°; O1-C2-C13-C14 -157°,0.011
4,O1-C2-N3-C4 -1°; C2-N3-C4-C5 -153°; O1-C2-C13-C14 24°,0.015
5,O1-C2-N3-C4 3°; C2-N3-C4-C5 -156°; O1-C2-C13-C14 156°; O6 on C7 equatorial; C4 on C12 equatorial,0.024